## Conformers, computed (isolated molecules, atoms numbered as in the SMILES, hydrogens last, machine-learned potential, ±0.004 eV)

### O=C(N[C@@H]1C[C@@H]2CCCC[C@@H]2C1)[C@H]1CCCSC1

conformer	shape	relative energy (eV)
1	O1-C2-N3-C4 2°; C2-N3-C4-C5 -167°; O1-C2-C13-C14 -61°; C5 on C6 axial; C12 on C11 equatorial; C2 on C13 equatorial	0.000
2	O1-C2-N3-C4 3°; C2-N3-C4-C5 -165°; O1-C2-C13-C14 -58°; C5 on C6 axial; C12 on C11 equatorial; C2 on C13 equatorial	0.001
3	O1-C2-N3-C4 0°; C2-N3-C4-C5 61°; O1-C2-C13-C14 -61°; C5 on C6 axial; C12 on C11 equatorial; C2 on C13 equatorial	0.018
4	O1-C2-N3-C4 1°; C2-N3-C4-C5 -128°; O1-C2-C13-C14 -58°	0.119
5	O1-C2-N3-C4 -4°; C2-N3-C4-C5 -76°; O1-C2-C13-C14 107°	0.204

### CC(=O)O[C@H]1C[C@H](C(C)=O)OC1=O

conformer	shape	relative energy (eV)
1	C1-C2-O4-C5 -178°; C2-O4-C5-C6 -66°; C6-C7-C8-C9 -155°	0.000
2	C1-C2-O4-C5 -175°; C2-O4-C5-C6 -69°; C6-C7-C8-C9 -143°	0.018
3	C1-C2-O4-C5 178°; C2-O4-C5-C6 84°; C6-C7-C8-C9 -100°	0.025
4	C1-C2-O4-C5 -177°; C2-O4-C5-C6 -68°; C6-C7-C8-C9 -176°	0.025
5	C1-C2-O4-C5 178°; C2-O4-C5-C6 79°; C6-C7-C8-C9 95°	0.050

### CC(=O)O[C@H]1C[C@@H](C(C)=O)OC1=O

conformer	shape	relative energy (eV)
1	C1-C2-O4-C5 -177°; C2-O4-C5-C6 -67°; C6-C7-C8-C9 140°	0.000
2	C1-C2-O4-C5 -177°; C2-O4-C5-C6 -68°; C6-C7-C8-C9 93°	0.027
3	C1-C2-O4-C5 -177°; C2-O4-C5-C6 80°; C6-C7-C8-C9 131°	0.047
4	C1-C2-O4-C5 173°; C2-O4-C5-C6 151°; C6-C7-C8-C9 100°	0.071
5	C1-C2-O4-C5 179°; C2-O4-C5-C6 85°; C6-C7-C8-C9 97°	0.072

### CC(=O)NCNc1cccc(NC(C)=O)c1

conformer	shape	relative energy (eV)
1	C1-C2-N4-C5 175°; C2-N4-C5-N6 -116°; N4-C5-N6-C7 85°; C5-N6-C7-C8 169°; C10-C11-N12-C13 2°	0.000
2	C1-C2-N4-C5 176°; C2-N4-C5-N6 -116°; N4-C5-N6-C7 84°; C5-N6-C7-C8 170°; C10-C11-N12-C13 -2°	0.008
3	C1-C2-N4-C5 175°; C2-N4-C5-N6 -65°; N4-C5-N6-C7 -60°; C5-N6-C7-C8 148°; C10-C11-N12-C13 -7°	0.024
4	C1-C2-N4-C5 -170°; C2-N4-C5-N6 129°; N4-C5-N6-C7 -81°; C5-N6-C7-C8 -162°; C10-C11-N12-C13 -146°	0.025
5	C1-C2-N4-C5 -177°; C2-N4-C5-N6 72°; N4-C5-N6-C7 177°; C5-N6-C7-C8 -19°; C10-C11-N12-C13 -178°	0.106

### C=CCC(=O)O[C@H](C)CCOC

conformer	shape	relative energy (eV)
1	C1-C2-C3-C4 -130°; C2-C3-C4-O5 -14°; C3-C4-O6-C7 179°; C4-O6-C7-C8 -81°; O6-C7-C9-C10 -63°	0.000
2	C1-C2-C3-C4 -131°; C2-C3-C4-O5 -144°; C3-C4-O6-C7 -173°; C4-O6-C7-C8 -147°; O6-C7-C9-C10 -64°	0.017
3	C1-C2-C3-C4 129°; C2-C3-C4-O5 14°; C3-C4-O6-C7 -178°; C4-O6-C7-C8 -157°; O6-C7-C9-C10 -176°	0.039
4	C1-C2-C3-C4 -117°; C2-C3-C4-O5 116°; C3-C4-O6-C7 177°; C4-O6-C7-C8 -82°; O6-C7-C9-C10 -64°	0.040
5	C1-C2-C3-C4 -130°; C2-C3-C4-O5 -23°; C3-C4-O6-C7 178°; C4-O6-C7-C8 -158°; O6-C7-C9-C10 -154°	0.041

### Clc1nncn1/C=C/c1cnc2c(c1)CCC2

conformer	shape	relative energy (eV)
1	C5-N6-C7-C8 -21°; C7-C8-C9-C10 166°	0.000
2	C5-N6-C7-C8 -18°; C7-C8-C9-C10 -22°	0.018
3	C5-N6-C7-C8 147°; C7-C8-C9-C10 171°	0.071
4	C5-N6-C7-C8 145°; C7-C8-C9-C10 -24°	0.080
5	C5-N6-C7-C8 -145°; C7-C8-C9-C10 25°	0.080